# Enthalpies of isomers (calculated, isolated molecules, 298.15 K)

## C13H18BN5O4S (±0.3 kcal/mol)

isomer,enthalpy above the lowest of these (kcal/mol)
CN(c1cc2ccccc2c(NN)n1)[C@@H](B(O)O)S(=O)(=O)[C@H]1CN1,7.2
CN(c1cc2ccccc2c(NN)n1)[C@@H](B(O)O)S(=O)(=O)[C@@H]1CN1,0.0

## C7H13N5O5S (±0.8 kcal/mol)

isomer,enthalpy above the lowest of these (kcal/mol)
CC(=O)Nc1noc(NN)c1S(=O)(=O)NCCO,0.0
CS(=O)(=O)[C@@H](O)C[C@H](CO)O/N=C\c1nnn[nH]1,30.0

## C14H18F3N3O3 (±0.3 kcal/mol)

isomer,enthalpy above the lowest of these (kcal/mol)
Cc1c(N)ccc(NC[C@@H]2CC[C@@H](C(=O)O)N2)c1OC(F)(F)F,0.0
Cc1c(N)ccc(NC[C@@H]2CC[C@H](C(=O)O)N2)c1OC(F)(F)F,1.0

## C11H10ClNO3 (±0.3 kcal/mol)

isomer,enthalpy above the lowest of these (kcal/mol)
C=CO[C@@H](/C=C\Cl)c1ccc([N+](=O)[O-])cc1,0.0
C=CO[C@@H](/C=C/Cl)c1ccc([N+](=O)[O-])cc1,1.1

## C14H13NO2 (±0.7 kcal/mol)

isomer,enthalpy above the lowest of these (kcal/mol)
O/N=C/c1ccccc1OCc1ccccc1,58.0
CCc1ccc(-c2ccc([N+](=O)[O-])cc2)cc1,66.8
COC(=O)c1cc(N)cc(-c2ccccc2)c1,0.0

## C8H12O3 (±0.5 kcal/mol)

isomer,enthalpy above the lowest of these (kcal/mol)
C#CCC(=O)O[C@@H](C)CCO,31.7
C=CC[C@@H](OC(C)=O)C(C)=O,3.5
O=C(/C=C/CO)OCC1CC1,29.4
CC(=O)C/C=C\COC(C)=O,3.4
CC(=O)C/C(C)=C\OC(C)=O,0.0
CC[C@@H]1COC(=O)[C@H]1[C@@H]1CO1,18.0

## C6H9NO3 (±0.2 kcal/mol)

isomer,enthalpy above the lowest of these (kcal/mol)
CC(=O)NC/C=C\C(=O)O,0.0
CC(=O)NC/C=C/C(=O)O,0.5

## C14H20N4O2 (±0.3 kcal/mol)

isomer,enthalpy above the lowest of these (kcal/mol)
C#C[C@@H]1[C@@H](C(N)=O)[C@H]2[C@H](CNC[C@@H](N)O)C[C@H]2N1C#C,0.0
C#C[C@@H]1[C@@H](C(N)=O)[C@H]2[C@H](CNC[C@H](N)O)C[C@H]2N1C#C,0.3
C#C[C@@H]1[C@@H](C(N)=O)[C@@H]2[C@H](CNC[C@H](N)O)C[C@@H]2N1C#C,0.2